Calculated geometry (gas phase, Å, at the energy minimum)

25
C8H14FOP
H -2.7258 1.3313 0.0266
P 0.9701 -1.7159 -0.4648
H 2.3283 -3.2490 0.9018
H 0.1290 4.2200 -0.5749
H -0.6266 3.8939 1.0805
H -0.4066 -3.6686 -0.8682
H -0.0828 0.9633 -1.7304
H -1.3253 -2.3748 -0.0880
C -0.4480 3.5668 0.0650
H 1.8030 -0.7278 1.7147
C 0.9601 -0.6972 1.0356
H 2.5300 -3.5336 -0.8378
H -0.0134 0.8254 2.1743
H -0.0605 2.6451 -2.3298
O -1.1579 0.1949 0.5609
F -1.8239 1.6732 -2.4316
C -1.7480 1.4915 0.4745
C -0.9188 2.4029 -0.3812
H 3.3280 -2.1579 -0.0812
H -1.8761 1.9146 1.4744
C -0.0263 0.1549 1.3199
C -0.6249 1.9088 -1.7607
C 2.4249 -2.7667 -0.0716
C -0.3768 -2.9080 -0.0881
H -0.2318 -3.3869 0.8803

Structure: C=C(CF)CO/C=C\P(C)C